Isomers, computed (isolated molecules, 298.15 K, machine-learned potential, ±0.2 kcal/mol)

C10H14O3

| isomer | ΔH relative to the lowest isomer listed (kcal/mol) |
| --- | --- |
| CC(=O)O[C@@H]1C=CCC[C@H]1[C@H]1CO1 | 0.0 |
| CC(=O)O[C@@H]1C=CCC[C@H]1[C@@H]1CO1 | 0.3 |
| CC(=O)O[C@@H]1C=CCC[C@@H]1[C@H]1CO1 | 0.7 |
| CC(=O)O[C@@H]1C=CCC[C@@H]1[C@@H]1CO1 | 0.7 |

C8H11BFN3O3S

| isomer | ΔH relative to the lowest isomer listed (kcal/mol) |
| --- | --- |
| CCc1nsc(B(O)O/C=C(/F)NC(C)=O)n1 | 0.0 |
| CCc1nsc(B(O)O/C=C(\F)NC(C)=O)n1 | 0.1 |

C8H11Cl

| isomer | ΔH relative to the lowest isomer listed (kcal/mol) |
| --- | --- |
| CC/C=C/C=C/C=C\Cl | 0.0 |
| CC/C=C/C=C/C=C/Cl | 0.5 |
| CC/C=C/C=C\C=C/Cl | 1.5 |
| CC/C=C/C=C\C=C\Cl | 1.9 |